Acidities (computed, isolated molecules, 298.15 K, from a machine-learned potential, ±0.5 kcal/mol)

COC(=O)CCCC#N:

| ion formed | atom | deprotonation enthalpy (kcal/mol) |
| --- | --- | --- |
| COC(=O)[CH-]CCC#N | C | 360.3 |
| COC(=O)CC[CH-]C#N | C | 370.5 |

NC(C=O)C(=O)NCC(=O)O:

| ion formed | atom | deprotonation enthalpy (kcal/mol) |
| --- | --- | --- |
| N[C-](C=O)C(=O)NCC(=O)O | C | 324.4 |
| NC(C=O)C(=O)[N-]CC(=O)O | N | 331.0 |
| NC(C=O)C(=O)NCC(=O)[O-] | O | 331.2 |
| NC(C=O)C(=O)N[CH-]C(=O)O | C | 353.9 |

C=CCNC(=O)CS:

| ion formed | atom | deprotonation enthalpy (kcal/mol) |
| --- | --- | --- |
| C=CCNC(=O)C[S-] | S | 339.6 |
| C=CC[N-]C(=O)CS | N | 350.5 |
| C=CCNC(=O)[CH-]S | C | 361.0 |